Computed bond lengths and angles (gas phase, atoms numbered as in the SMILES, hydrogens last)

C#C[C@@H]1C(=O)NC(=O)[C@H]1CF

| bond | length (Å) |
| --- | --- |
| C1#C2 | 1.204 |
| C2-C3 | 1.454 |
| C3-C4 | 1.533 |
| C4=O5 | 1.199 |
| C4-N6 | 1.385 |
| N6-C7 | 1.381 |
| C7=O8 | 1.203 |
| C7-C9 | 1.522 |
| C9-C10 | 1.508 |
| C10-F11 | 1.388 |
| C9-C3 | 1.538 |

| angle | value (degrees) |
| --- | --- |
| C1-C2-C3 | 178.3 |
| C2-C3-C4 | 113.1 |
| C2-C3-C9 | 114.6 |
| C4-C3-C9 | 104.5 |
| C3-C4-O5 | 127.7 |
| C3-C4-N6 | 106.7 |
| O5-C4-N6 | 125.5 |
| C4-N6-C7 | 115.0 |
| N6-C7-O8 | 125.8 |
| N6-C7-C9 | 107.3 |
| O8-C7-C9 | 126.8 |
| C7-C9-C10 | 111.6 |
| C7-C9-C3 | 104.7 |
| C10-C9-C3 | 114.8 |

C#C[C@@H]1C(=O)NC(=O)[C@@H]1OC

| bond | length (Å) |
| --- | --- |
| C1#C2 | 1.203 |
| C2-C3 | 1.451 |
| C3-C4 | 1.534 |
| C4=O5 | 1.198 |
| C4-N6 | 1.388 |
| N6-C7 | 1.381 |
| C7=O8 | 1.205 |
| C7-C9 | 1.533 |
| C9-O10 | 1.402 |
| O10-C11 | 1.421 |
| C9-C3 | 1.534 |

| angle | value (degrees) |
| --- | --- |
| C1-C2-C3 | 179.0 |
| C2-C3-C4 | 114.3 |
| C2-C3-C9 | 116.1 |
| C4-C3-C9 | 103.9 |
| C3-C4-O5 | 128.3 |
| C3-C4-N6 | 106.0 |
| O5-C4-N6 | 125.6 |
| C4-N6-C7 | 114.6 |
| N6-C7-O8 | 125.8 |
| N6-C7-C9 | 106.8 |
| O8-C7-C9 | 127.3 |
| C7-C9-O10 | 108.5 |
| C7-C9-C3 | 103.2 |
| O10-C9-C3 | 109.0 |

C#C[C@@H]1C(=O)NC(=O)[C@H]1SC

| bond | length (Å) |
| --- | --- |
| C1#C2 | 1.204 |
| C2-C3 | 1.458 |
| C3-C4 | 1.536 |
| C4=O5 | 1.199 |
| C4-N6 | 1.381 |
| N6-C7 | 1.383 |
| C7=O8 | 1.204 |
| C7-C9 | 1.519 |
| C9-S10 | 1.812 |
| S10-C11 | 1.801 |
| C9-C3 | 1.540 |

| angle | value (degrees) |
| --- | --- |
| C1-C2-C3 | 178.3 |
| C2-C3-C4 | 109.8 |
| C2-C3-C9 | 112.4 |
| C4-C3-C9 | 104.2 |
| C3-C4-O5 | 127.2 |
| C3-C4-N6 | 106.8 |
| O5-C4-N6 | 126.0 |
| C4-N6-C7 | 114.9 |
| N6-C7-O8 | 125.3 |
| N6-C7-C9 | 107.3 |
| O8-C7-C9 | 127.4 |
| C7-C9-S10 | 109.4 |
| C7-C9-C3 | 104.5 |
| S10-C9-C3 | 108.5 |

C#C[C@@H]1C(=O)NC(=O)[C@H]1c1ccc(Cl)cc1

| bond | length (Å) |
| --- | --- |
| C1#C2 | 1.204 |
| C2-C3 | 1.453 |
| C3-C4 | 1.532 |
| C4=O5 | 1.199 |
| C4-N6 | 1.384 |
| N6-C7 | 1.385 |
| C7=O8 | 1.202 |
| C7-C9 | 1.525 |
| C9-C10 | 1.502 |
| C10:C11 | 1.393 |
| C11:C12 | 1.389 |
| C12:C13 | 1.388 |
| C13-Cl14 | 1.730 |
| C13:C15 | 1.388 |
| C15:C16 | 1.389 |
| C9-C3 | 1.547 |
| C16:C10 | 1.394 |

| angle | value (degrees) |
| --- | --- |
| C1-C2-C3 | 178.0 |
| C2-C3-C4 | 113.5 |
| C2-C3-C9 | 114.4 |
| C4-C3-C9 | 104.6 |
| C3-C4-O5 | 127.9 |
| C3-C4-N6 | 106.3 |
| O5-C4-N6 | 125.7 |
| C4-N6-C7 | 115.2 |
| N6-C7-O8 | 125.0 |
| N6-C7-C9 | 107.2 |
| O8-C7-C9 | 127.7 |
| C7-C9-C10 | 115.2 |
| C7-C9-C3 | 103.8 |
| C10-C9-C3 | 114.3 |

C#C[C@@H]1C(=O)NC(=O)[C@@H]1c1ccccc1

| bond | length (Å) |
| --- | --- |
| C1#C2 | 1.203 |
| C2-C3 | 1.453 |
| C3-C4 | 1.533 |
| C4=O5 | 1.200 |
| C4-N6 | 1.384 |
| N6-C7 | 1.386 |
| C7=O8 | 1.202 |
| C7-C9 | 1.526 |
| C9-C10 | 1.510 |
| C10:C11 | 1.391 |
| C11:C12 | 1.391 |
| C12:C13 | 1.389 |
| C13:C14 | 1.391 |
| C14:C15 | 1.388 |
| C9-C3 | 1.551 |
| C15:C10 | 1.395 |

| angle | value (degrees) |
| --- | --- |
| C1-C2-C3 | 179.3 |
| C2-C3-C4 | 113.7 |
| C2-C3-C9 | 116.6 |
| C4-C3-C9 | 104.4 |
| C3-C4-O5 | 128.0 |
| C3-C4-N6 | 106.2 |
| O5-C4-N6 | 125.7 |
| C4-N6-C7 | 114.9 |
| N6-C7-O8 | 125.2 |
| N6-C7-C9 | 107.3 |
| O8-C7-C9 | 127.5 |
| C7-C9-C10 | 110.1 |
| C7-C9-C3 | 103.3 |
| C10-C9-C3 | 114.7 |